Calculated conformers (isolated molecules, atoms numbered as in the SMILES, hydrogens last, ±0.004 eV):

O=C(O[C@@H]1COC[C@@H]2CSCCC[C@@H]21)N1CCC[C@@H]2OCN[C@H]21

conformer: shape, relative energy (eV)
1: O1-C2-O3-C4 7°; C2-O3-C4-C5 -158°; O1-C2-N15-C16 -154°; hydrogen bond N22-H···O1 2.07 Å, 0.000
2: O1-C2-O3-C4 0°; C2-O3-C4-C5 -73°; O1-C2-N15-C16 -155°; hydrogen bond N22-H···O1 2.07 Å, 0.027
3: O1-C2-O3-C4 7°; C2-O3-C4-C5 -160°; O1-C2-N15-C16 19°, 0.063
4: O1-C2-O3-C4 8°; C2-O3-C4-C5 -136°; O1-C2-N15-C16 161°, 0.110
5: O1-C2-O3-C4 1°; C2-O3-C4-C5 -83°; O1-C2-N15-C16 160°, 0.140

O=C(O[C@@H]1COC[C@@H]2CSCCC[C@H]21)N1CCC[C@@H]2OCN[C@@H]21

1: O1-C2-O3-C4 7°; C2-O3-C4-C5 -86°; O1-C2-N15-C16 -4°; O3 on C4 equatorial; C9 on C8 equatorial; C13 on C14 equatorial, 0.000
2: O1-C2-O3-C4 6°; C2-O3-C4-C5 -80°; O1-C2-N15-C16 -5°, 0.033
3: O1-C2-O3-C4 0°; C2-O3-C4-C5 -130°; O1-C2-N15-C16 167°; O3 on C4 equatorial; C9 on C8 equatorial; C13 on C14 equatorial, 0.066
4: O1-C2-O3-C4 2°; C2-O3-C4-C5 -132°; O1-C2-N15-C16 165°; O3 on C4 equatorial; C9 on C8 equatorial; C13 on C14 equatorial, 0.068
5: O1-C2-O3-C4 -1°; C2-O3-C4-C5 -77°; O1-C2-N15-C16 176°, 0.148